Computed geometry (gas phase, Å, at the energy minimum)

45
C15H21BrN4O2S2
C -1.044 -1.805 -3.678
H 1.177 -4.770 -0.633
H 0.772 -0.720 -3.132
C 1.070 -2.711 -1.389
O 1.808 0.312 -0.945
H -0.812 -4.539 -2.063
H 1.001 2.518 -1.119
N -0.655 4.355 2.030
C -1.373 -2.622 -1.242
C -1.324 2.088 0.316
H -0.740 -0.008 -2.559
C 0.851 0.983 1.146
O -0.879 -0.213 2.334
N 0.685 2.872 3.190
H 1.977 -2.234 -1.026
H -0.725 -0.882 0.470
H 0.538 -3.589 0.510
C -0.105 -1.717 -1.412
H 1.886 1.242 1.363
H -1.417 -1.252 -4.536
H -1.501 -4.658 -0.447
S -2.451 -2.349 -2.676
H -0.484 -2.669 -4.038
H 1.973 0.443 3.401
C 0.837 3.115 -0.229
H 1.258 -3.061 -2.407
H -0.958 5.926 3.399
C 0.099 2.308 0.851
H 0.274 4.015 -0.453
C -0.216 -0.948 -2.735
H -1.938 -2.326 -0.358
Br 2.599 3.730 0.320
S 0.452 4.093 4.268
N 1.170 -0.145 3.274
H -1.898 1.469 1.000
H -1.817 3.050 0.200
C 0.040 3.173 2.086
C 0.925 0.114 -0.122
H 0.787 -0.582 4.094
N -0.030 -0.823 -0.260
C 0.564 -3.875 -0.544
C 0.276 0.191 2.314
H -1.288 1.591 -0.653
C -0.852 -4.059 -1.083
C -0.514 4.969 3.172
SMILES: C[C@@](CBr)(c1ncsn1)[C@@H](C(N)=O)C(=O)N[C@@]12CCC[C@@H]1SCC2

45
C15H21BrN4O2S2
N -1.717 1.995 -1.284
H -2.026 2.134 2.938
H 0.463 -3.497 3.332
H -0.575 -0.673 4.022
H 2.087 1.818 -0.643
H -3.499 1.199 -4.159
N 0.029 -0.505 0.741
H -1.234 2.116 1.361
H 0.467 1.942 0.064
C 1.316 1.423 -3.266
H 1.645 -1.584 4.113
H 0.165 -0.842 -2.512
O 2.612 -0.476 -0.370
C 1.208 -1.432 3.129
C -0.902 -2.301 2.103
H 2.373 1.239 -3.074
C -0.956 1.489 -2.230
N -1.526 1.130 -3.421
C 0.564 -0.331 -1.635
C -0.774 -0.791 1.929
C 1.048 2.052 -0.843
Br 1.005 3.957 -1.245
O -1.511 -1.164 -0.795
N 2.508 -1.612 -2.312
H 0.970 0.760 -4.056
S -3.255 2.050 -1.853
H 1.206 2.449 -3.611
C 0.507 1.202 -1.988
C -2.806 1.386 -3.354
C -1.960 0.156 1.998
H -2.609 -0.159 2.816
C 0.055 -0.440 3.160
H 1.096 -3.119 1.744
H -1.645 -2.511 2.873
S 0.271 1.351 3.093
H 1.996 -1.864 -3.134
H -2.537 0.156 1.075
H 0.983 -0.188 0.849
H -1.212 -2.797 1.186
C 1.983 -0.799 -1.368
H 2.005 -1.097 2.465
H 3.450 -1.939 -2.191
C -0.408 -0.720 -0.510
C -1.378 1.556 2.283
C 0.519 -2.718 2.575
SMILES: C[C@@](CBr)(c1ncsn1)[C@@H](C(N)=O)C(=O)N[C@@]12CCC[C@H]1SCC2

45
C15H21BrN4O2S2
C -0.662 0.151 2.182
H 1.362 1.754 -0.858
H -1.614 1.512 -2.183
H -1.930 1.875 1.945
H 1.173 0.209 3.350
H 3.931 -0.067 -3.533
H -0.878 1.552 0.562
C 2.918 0.294 -3.364
H 2.551 -1.149 -1.809
O 1.938 -0.262 0.423
C -1.504 1.091 1.326
S -2.019 -1.658 5.312
N 0.179 -0.453 -1.001
C 0.773 -0.568 0.196
C 0.829 0.094 -2.185
H 1.710 -1.553 -3.317
C -0.965 1.539 -3.059
H -2.155 -3.693 1.562
H -2.317 0.556 0.840
H -0.782 -0.770 -1.053
S 0.380 2.724 -2.822
H 0.239 0.233 -4.245
C -0.246 0.218 -3.269
C -0.102 -1.063 1.353
O -1.971 -1.798 -0.008
C 0.546 0.884 2.778
N -1.360 -3.100 1.723
H 2.500 0.574 -4.333
H 3.511 1.290 -1.549
H 3.173 2.424 -2.864
Br -0.001 2.273 4.030
H 1.132 1.377 2.013
H -4.249 -0.677 4.907
C 2.029 -0.734 -2.671
H -0.921 -0.641 -3.240
H -1.554 1.842 -3.922
C -3.234 -0.744 4.548
H -0.868 -3.166 2.596
C 1.412 1.521 -1.917
N -2.796 -0.126 3.482
C 2.865 1.486 -2.406
C -1.232 -2.001 0.946
N -0.895 -1.228 4.196
C -1.473 -0.421 3.327
H 0.579 -1.601 2.012
SMILES: C[C@@](CBr)(c1ncsn1)[C@@H](C(N)=O)C(=O)N[C@]12CCC[C@H]1SCC2

16
C6H8OS
H 1.539 -1.346 0.969
H 0.772 -2.639 -0.012
O 2.807 -0.467 -1.046
H -1.172 1.932 1.940
S -1.676 -1.466 -0.580
H -1.620 1.319 -1.065
H 0.782 0.888 0.811
C 0.983 -1.575 0.062
C -0.312 -0.799 0.011
H -0.509 2.621 -0.395
H 1.440 -1.493 -2.108
C 1.820 -1.151 -1.130
H -2.263 0.639 1.220
C -0.197 0.597 0.458
C -1.390 1.267 1.118
C -1.004 1.673 -0.252
SMILES: O=CCC(=S)C1CC1

25
C8H14O2S
H -1.933 0.289 -1.038
C -0.198 0.015 1.642
C 0.340 1.248 -1.880
O 2.131 -0.016 2.255
H 1.647 0.897 -0.158
C 0.857 1.574 -0.483
C 0.001 -1.195 0.742
S -0.417 1.626 0.812
H 0.931 -1.073 0.188
O 0.619 0.607 3.788
H 1.286 2.575 -0.485
C -1.147 -1.544 -0.197
H -0.346 -0.242 -3.218
H -1.101 -0.087 2.243
H -2.069 -1.654 0.381
H 1.437 0.744 4.282
H 0.174 -2.047 1.405
H -2.080 -1.120 -2.057
C 0.983 0.182 2.564
H -0.470 1.942 -2.118
H -0.924 -2.534 -0.602
C -1.403 -0.600 -1.377
C -0.142 -0.177 -2.148
H 1.152 1.472 -2.578
H 0.671 -0.883 -1.961
SMILES: O=C(O)[C@@H]1CCCCCCS1

30
C12H16O2
O -2.773 -0.890 -0.087
H -0.243 0.887 1.008
H -0.489 1.124 -3.129
C 0.426 1.091 -2.552
H -2.008 -2.566 0.890
H 1.074 0.016 2.511
H -3.373 -1.734 1.666
H -2.096 0.787 -1.001
C -1.415 -0.752 1.872
H -0.228 -1.581 -0.565
H 1.353 2.674 -3.663
C -1.690 -0.014 -0.383
C 2.649 1.920 -2.126
H -1.051 -1.153 -2.065
H 3.706 0.951 -0.529
H 1.546 -1.641 2.934
C -2.449 -1.592 1.110
C 1.743 0.126 -0.795
H 3.458 2.595 -2.362
H -1.757 -0.495 2.878
C 2.786 0.996 -1.096
H 0.273 -0.817 3.861
C -1.255 0.488 0.989
H -1.941 1.267 1.320
C 0.550 0.162 -1.518
C 0.709 -0.952 2.866
O -0.226 -1.521 1.979
H 1.850 -0.595 0.005
C -0.593 -0.746 -1.163
C 1.465 1.964 -2.855
SMILES: CO[C@@H]1CO[C@H](Cc2ccccc2)C1